Electron affinities of radicals, calculated (gas phase, 298.15 K, from a machine-learned potential, ±0.5 kcal/mol)

radical	anion	electron affinity (kcal/mol)
[N-]=[N+]=CC[CH]C(=O)O	[N-]=[N+]=CC[CH-]C(=O)O	46.9
CC(=O)OCNC(=O)N[CH]C#N	CC(=O)OCNC(=O)N[CH-]C#N	47.3
C=Cc1cc([O])n[nH]1	C=Cc1cc([O-])n[nH]1	48.1
COC1=NC(C(C)C)=C[N]1	COc1nc(C(C)C)c[n-]1	50.4
C=CC1=CC(O)=N[N]1	C=Cc1cc(O)n[n-]1	61.3
[CH2]C(=O)OCNC(=O)NCC#N	[CH2-]C(=O)OCNC(=O)NCC#N	63.7
CC([CH]C=O)N[N+](=O)[O-]	CC([CH-]C=O)N[N+](=O)[O-]	63.9
[O]C(CC(=O)CC(=O)O)C(F)F	O=C(O)CC(=O)CC([O-])C(F)F	74.2
CC(=O)OC[N]C(=O)NCC#N	CC(=O)OC[N-]C(=O)NCC#N	76.8
O=C(O)CC(=O)[CH]C(O)C(F)F	O=C(O)CC(=O)[CH-]C(O)C(F)F	77.2
O=C(O)[CH]C(=O)CC(O)C(F)F	O=C(O)[CH-]C(=O)CC(O)C(F)F	81.2
[N-]=[N+]=CCCC([O])=O	[N-]=[N+]=CCCC(=O)[O-]	84.7
[O]C(=O)CC(=O)CC(O)C(F)F	O=C([O-])CC(=O)CC(O)C(F)F	97.4